Conformers (computed, isolated molecules, atoms numbered as in the SMILES, hydrogens last, machine-learned potential, ±0.004 eV)

C1C[C@@H]2[C@@H](N1)N[C@H]1SCN[C@H]21

conformer  shape                    energy above the lowest (eV)
1          differs in other angles  0.000
2          differs in other angles  0.114
3          differs in other angles  0.165
4          differs in other angles  0.252

C1C[C@@H]2[C@H](N1)N[C@@H]1SCN[C@@H]21

conformer  shape                    energy above the lowest (eV)
1          differs in other angles  0.000
2          differs in other angles  0.082
3          differs in other angles  0.213
4          differs in other angles  0.338

O=C(O)[C@@H]1C=C([SiH3])C1

conformer  shape                                energy above the lowest (eV)
1          O1-C2-O3-H9 -1°; O1-C2-C4-C5 99°     0.000
2          O1-C2-O3-H9 1°; O1-C2-C4-C5 2°       0.018
3          O1-C2-O3-H9 178°; O1-C2-C4-C5 -149°  0.166
4          O1-C2-O3-H9 179°; O1-C2-C4-C5 -10°   0.224

C=CC(C=C)O/C=C\NC(C)=O

conformer  shape                                                                                          energy above the lowest (eV)
1          C1-C2-C3-C4 -122°; C2-C3-C4-C5 -116°; C2-C3-O6-C7 167°; C3-O6-C7-C8 153°; C7-C8-N9-C10 -179°   0.000
2          C1-C2-C3-C4 -117°; C2-C3-C4-C5 -115°; C2-C3-O6-C7 170°; C3-O6-C7-C8 -167°; C7-C8-N9-C10 -179°  0.002
3          C1-C2-C3-C4 -112°; C2-C3-C4-C5 -112°; C2-C3-O6-C7 75°; C3-O6-C7-C8 -180°; C7-C8-N9-C10 179°    0.005
4          C1-C2-C3-C4 -117°; C2-C3-C4-C5 120°; C2-C3-O6-C7 -170°; C3-O6-C7-C8 165°; C7-C8-N9-C10 180°    0.007
5          C1-C2-C3-C4 112°; C2-C3-C4-C5 110°; C2-C3-O6-C7 164°; C3-O6-C7-C8 -165°; C7-C8-N9-C10 179°     0.007

CN(c1cnc2cccnc2c1)[C@@H]1CC[C@@H](S)CO1

conformer  shape                                                                                                    energy above the lowest (eV)
1          C1-N2-C3-C4 -167°; C1-N2-C13-C14 67°; C15-C16-S17-H34 58°; N2 on C13 equatorial; S17 on C16 equatorial   0.000
2          C1-N2-C3-C4 -55°; C1-N2-C13-C14 57°; C15-C16-S17-H34 60°; N2 on C13 equatorial; S17 on C16 equatorial    0.001
3          C1-N2-C3-C4 73°; C1-N2-C13-C14 -169°; C15-C16-S17-H34 57°; N2 on C13 equatorial; S17 on C16 equatorial   0.034
4          C1-N2-C3-C4 130°; C1-N2-C13-C14 -174°; C15-C16-S17-H34 58°; N2 on C13 equatorial; S17 on C16 equatorial  0.057
5          C1-N2-C3-C4 8°; C1-N2-C13-C14 80°; C15-C16-S17-H34 -175°; N2 on C13 equatorial; S17 on C16 equatorial    0.086

CN(c1cnc2cccnc2c1)[C@@H]1CC[C@H](S)CO1

conformer  shape                                                                                                  energy above the lowest (eV)
1          C1-N2-C3-C4 -49°; C1-N2-C13-C14 53°; C15-C16-S17-H34 75°; N2 on C13 equatorial; S17 on C16 axial       0.000
2          C1-N2-C3-C4 152°; C1-N2-C13-C14 46°; C15-C16-S17-H34 73°; N2 on C13 equatorial; S17 on C16 axial       0.019
3          C1-N2-C3-C4 -170°; C1-N2-C13-C14 -96°; C15-C16-S17-H34 -72°; N2 on C13 equatorial; S17 on C16 axial    0.024
4          C1-N2-C3-C4 -109°; C1-N2-C13-C14 -169°; C15-C16-S17-H34 -179°; N2 on C13 equatorial; S17 on C16 axial  0.090
5          C1-N2-C3-C4 -147°; C1-N2-C13-C14 -170°; C15-C16-S17-H34 -80°; N2 on C13 equatorial; S17 on C16 axial   0.116